# Reaction energies, computed (isolated molecules, 298.15 K, ±0.03 eV)

reaction                                                                                type                                             reaction enthalpy (eV)  Gibbs energy of reaction (eV)
O=[N+]([O-])c1cccc(C=CCc2ccccc2)c1 + Cl -> O=[N+]([O-])c1cccc(C(Cl)CCc2ccccc2)c1        addition of hydrogen chloride to the C=C bond    -0.562                  -0.051
O=[N+]([O-])c1cccc(C=CCc2ccccc2)c1 + Br -> O=[N+]([O-])c1cccc(C(Br)CCc2ccccc2)c1        addition of hydrogen bromide to the C=C bond     -0.670                  -0.154
O=[N+]([O-])c1cccc(C=CCc2ccccc2)c1 + BrBr -> O=[N+]([O-])c1cccc(C(Br)C(Br)Cc2ccccc2)c1  addition of bromine to the C=C bond              -1.116                  -0.568
O=[N+]([O-])c1cccc(C=CCc2ccccc2)c1 + O -> O=[N+]([O-])c1cccc(CC(O)Cc2ccccc2)c1          addition of water to the C=C bond                -0.415                  0.081
OCC=Cc1cccc(-c2ccccc2)c1 + O -> OCC(O)Cc1cccc(-c2ccccc2)c1                              addition of water to the C=C bond                -0.455                  0.093
OCC=Cc1cccc(-c2ccccc2)c1 + C=CC=C -> OCC1CC=CCC1c1cccc(-c2ccccc2)c1                     Diels-Alder reaction with 1,3-butadiene          -1.646                  -0.968
OCC=Cc1cccc(-c2ccccc2)c1 + O[N+](=O)[O-] -> O=[N+]([O-])c1ccc(-c2cccc(C=CCO)c2)cc1 + O  nitration of the aromatic ring with nitric acid  -1.328                  -1.256
OCC=Cc1cccc(-c2ccccc2)c1 + [H][H] -> OCCCc1cccc(-c2ccccc2)c1                            hydrogenation of the C=C bond                    -1.182                  -0.778
OCC=Cc1cccc(C(F)(F)F)c1 + C -> Cc1cccc(C=CCO)c1 + FC(F)F                                exchange of groups with methane                  0.223                   0.110
OCC=Cc1cccc(C(F)(F)F)c1 -> O=CC=Cc1cccc(C(F)(F)F)c1 + [H][H]                            loss of hydrogen from the alcohol                0.600                   0.233
OCC=Cc1cccc(C(F)(F)F)c1 + O[N+](=O)[O-] -> O=[N+]([O-])c1ccc(C(F)(F)F)cc1C=CCO + O      nitration of the aromatic ring with nitric acid  -1.107                  -1.032
OCC=Cc1cccc(C(F)(F)F)c1 + Cl -> OCC(Cl)Cc1cccc(C(F)(F)F)c1                              addition of hydrogen chloride to the C=C bond    -0.677                  -0.173
OCC=Cc1cccc(C2CC2)c1 + Cl -> OCCC(Cl)c1cccc(C2CC2)c1                                    addition of hydrogen chloride to the C=C bond    -0.568                  -0.073
OCC=Cc1cccc(C2CC2)c1 + C -> C=Cc1cccc(C2CC2)c1 + CCO                                    exchange of groups with methane                  0.201                   0.114
OCC=Cc1cccc(C2CC2)c1 -> O=CC=Cc1cccc(C2CC2)c1 + [H][H]                                  loss of hydrogen from the alcohol                0.561                   0.197
OCC=Cc1cccc(C2CC2)c1 + [H][H] -> OCCCc1cccc(C2CC2)c1                                    hydrogenation of the C=C bond                    -1.128                  -0.734
OCC=Cc1cccc(F)c1 -> O=CC=Cc1cccc(F)c1 + [H][H]                                          loss of hydrogen from the alcohol                0.585                   0.216
OCC=Cc1cccc(F)c1 + C -> C=CCO + Cc1cccc(F)c1                                            exchange of groups with methane                  0.295                   0.183
OCC=Cc1cccc(F)c1 + Br -> OCCC(Br)c1cccc(F)c1                                            addition of hydrogen bromide to the C=C bond     -0.658                  -0.173
OCC=Cc1cccc(F)c1 + Cl -> OCCC(Cl)c1cccc(F)c1                                            addition of hydrogen chloride to the C=C bond    -0.572                  -0.092
OCC=Cc1cccc(O)c1 + Cl -> OCCC(Cl)c1cccc(O)c1                                            addition of hydrogen chloride to the C=C bond    -0.570                  -0.090
OCC=Cc1cccc(O)c1 + [H][H] -> OCCCc1cccc(O)c1                                            hydrogenation of the C=C bond                    -1.179                  -0.782
OCC=Cc1cccc(O)c1 + Cl -> OCC(Cl)Cc1cccc(O)c1                                            addition of hydrogen chloride to the C=C bond    -0.688                  -0.187
OCC=Cc1cccc(O)c1 -> O=CC=Cc1cccc(O)c1 + [H][H]                                          loss of hydrogen from the alcohol                0.572                   0.205
OCC=Cc1cccc(S)c1 + O[N+](=O)[O-] -> O=[N+]([O-])c1c(S)cccc1C=CCO + O                    nitration of the aromatic ring with nitric acid  -1.093                  -1.000
OCC=Cc1cccc(S)c1 + Cl -> OCCC(Cl)c1cccc(S)c1                                            addition of hydrogen chloride to the C=C bond    -0.575                  -0.084
OCC=Cc1cccc(S)c1 + BrBr -> OCC(Br)C(Br)c1cccc(S)c1                                      addition of bromine to the C=C bond              -1.171                  -0.634
OCC=Cc1cccc(S)c1 + O -> OCCC(O)c1cccc(S)c1                                              addition of water to the C=C bond                -0.425                  0.101
OCCC=Cc1cccc(Cc2ccccc2)c1 + ClCl -> OCCC=Cc1cccc(C(Cl)c2ccccc2)c1 + Cl                  chlorination of a saturated carbon               -1.205                  -1.172
OCCC=Cc1cccc(Cc2ccccc2)c1 + O -> OCCC(O)Cc1cccc(Cc2ccccc2)c1                            addition of water to the C=C bond                -0.428                  0.088
OCCC=Cc1cccc(Cc2ccccc2)c1 + [H][H] -> OCCCCc1cccc(Cc2ccccc2)c1                          hydrogenation of the C=C bond                    -1.084                  -0.698
OCCC=Cc1cccc(Cc2ccccc2)c1 + Br -> OCCCC(Br)c1cccc(Cc2ccccc2)c1                          addition of hydrogen bromide to the C=C bond     -0.587                  -0.097